Geometry of CCCC(C)(C)[C@@]1(F)[C@@H](O)O[C@H](OC(=O)c2cnnnc2)[C@@H]1C, C15H22FN3O4 (calculated, isolated molecules, Å, at the energy minimum):

45
C15H22FN3O4
O -1.993 1.567 -2.103
H -1.642 -0.678 4.632
H -1.522 2.120 3.404
C -1.210 0.414 2.118
C 0.531 1.078 -0.646
H -2.452 2.865 1.456
H -0.126 0.514 2.178
H -0.241 0.385 4.690
C 3.038 -2.481 -2.450
H -3.171 -0.622 0.446
H 1.430 1.645 1.236
H 1.743 -0.031 0.761
H -1.726 0.843 5.520
N 4.240 -4.861 -1.923
H -0.730 2.876 1.099
H -2.084 -0.489 -1.901
C 2.406 -1.175 -2.779
H 2.582 1.293 -0.044
O 1.660 -0.737 -1.754
C -1.330 0.366 4.625
H -3.591 0.909 -0.346
H 1.979 -2.919 -0.618
C -3.150 0.464 0.544
H -3.774 0.733 1.394
C -0.814 0.402 -0.357
C 0.904 0.458 -1.988
H -2.898 1.042 3.322
H 4.307 -2.525 -4.190
C -1.395 0.345 -1.776
O -0.290 0.107 -2.628
C 1.633 0.986 0.395
N 4.582 -4.194 -3.015
O 2.566 -0.604 -3.825
C -1.717 0.961 0.765
C 2.724 -3.235 -1.334
C -1.696 2.492 0.767
C 3.995 -3.027 -3.285
H 1.493 1.101 -2.636
C -1.807 1.068 3.360
N 3.321 -4.405 -1.089
H 0.305 2.124 -0.858
H -1.914 2.892 -0.219
F -0.555 -0.947 -0.063
H -1.415 -0.657 2.155
H -2.192 1.540 -3.042

Rotational constants (GHz): 0.464, 0.138, 0.118